Isomers of C15H17N3O2S3, calculated (isolated molecules, 298.15 K, machine-learned potential, ±0.3 kcal/mol)

isomer	enthalpy above the lowest of these (kcal/mol)
CS[C@]1(NO)C[C@H](C(=O)CSc2cnnc3ccccc23)CS1	1.0
CS[C@]1(NO)C[C@@H](C(=O)CSc2cnnc3ccccc23)CS1	0.0